Heats of reaction (calculated, isolated molecules, 298.15 K, ±3 kJ/mol)

| reaction | type | ΔH (kJ/mol) | Gibbs energy of reaction (kJ/mol) | log10 K |
| --- | --- | --- | --- | --- |
| CC(=O)OC1CCN(Br)C1 + chlorine, ClCl -> CC(=O)OC1CN(Br)CC1Cl + hydrogen chloride, Cl | chlorination of a saturated carbon | -117.9 | -115.7 | 20.3 |
| CC(=O)OC1CCN(Br)C1 + water, O -> acetic acid, CC(=O)O + OC1CCN(Br)C1 | hydrolysis of the C(=O)-O bond | 12.9 | 7.0 | -1.2 |
| CC(=O)OC1CCN(Br)C1 + methane, C -> ethane, CC + O=COC1CCN(Br)C1 | exchange of groups with methane | 42.4 | 41.2 | -7.2 |
| CC(=O)OC1CCN(Br)C1 + chlorine, ClCl -> O=C(CCl)OC1CCN(Br)C1 + hydrogen chloride, Cl | chlorination of a saturated carbon | -94.9 | -89.8 | 15.7 |
| CSc1ccc2cc(C(C)C)oc2c1 + chlorine, ClCl -> CSc1ccc2c(Cl)c(C(C)C)oc2c1 + hydrogen chloride, Cl | chlorination of the aromatic ring | -114.4 | -112.0 | 19.6 |
| CSc1ccc2cc(C(C)C)oc2c1 + nitric acid, O[N+](=O)[O-] -> CSc1ccc2cc(C(C)C)oc2c1[N+](=O)[O-] + water, O | nitration of the aromatic ring with nitric acid | -99.0 | -92.5 | 16.2 |
| CSc1ccc2cc(C(C)C)oc2c1 + chlorine, ClCl -> CSc1ccc2cc(C(C)(C)Cl)oc2c1 + hydrogen chloride, Cl | chlorination of a saturated carbon | -127.0 | -122.9 | 21.5 |
| CSc1ccc2cc(C(C)C)oc2c1 + methane, C -> ethane, CC + CCc1cc2ccc(SC)cc2o1 | exchange of groups with methane | 15.0 | 10.6 | -1.9 |
| NC(=O)c1c[nH]c(Cl)n1 + methane, C -> Cc1c[nH]c(Cl)n1 + formamide, NC=O | exchange of groups with methane | 47.0 | 36.1 | -6.3 |
| NC(=O)c1c[nH]c(Cl)n1 + chlorine, ClCl -> NC(=O)c1nc(Cl)[nH]c1Cl + hydrogen chloride, Cl | chlorination of the aromatic ring | -99.3 | -97.8 | 17.1 |
| NC(=O)c1c[nH]c(Cl)n1 + water, O -> ammonia, N + O=C(O)c1c[nH]c(Cl)n1 | hydrolysis of the C(=O)-N bond | 17.9 | 20.0 | -3.5 |
| NC(=O)c1c[nH]c(Cl)n1 + nitric acid, O[N+](=O)[O-] -> NC(=O)c1nc(Cl)[nH]c1[N+](=O)[O-] + water, O | nitration of the aromatic ring with nitric acid | -79.1 | -72.6 | 12.7 |
| [SiH3]C(Br)CC1CCC1 + methane, C -> CC([SiH3])Br + methylcyclobutane, CC1CCC1 | exchange of groups with methane | 15.8 | 6.8 | -1.2 |
| [SiH3]C(Br)CC1CCC1 + chlorine, ClCl -> [SiH3]C(Br)CC1CC(Cl)C1 + hydrogen chloride, Cl | chlorination of a saturated carbon | -134.5 | -131.5 | 23.0 |
| [SiH3]C(Br)CC1CCC1 + ammonia, N -> NC([SiH3])CC1CCC1 + hydrogen bromide, Br | exchange of bromine for amino | 34.6 | 36.2 | -6.3 |
| [SiH3]C(Br)CC1CCC1 + hydrogen, [H][H] -> CCCCCC([SiH3])Br | opening of the four-membered ring with hydrogen | -140.1 | -111.4 | 19.5 |
| N#Cc1cccc(C(=O)Cc2ccccc2)c1 + chlorine, ClCl -> N#Cc1cc(C(=O)Cc2ccccc2)ccc1Cl + hydrogen chloride, Cl | chlorination of the aromatic ring | -114.4 | -111.7 | 19.6 |
| N#Cc1cccc(C(=O)Cc2ccccc2)c1 + water, O -> N#Cc1cccc(C(O)(O)Cc2ccccc2)c1 | hydration of the carbonyl group | -23.8 | 24.8 | -4.3 |
| N#Cc1cccc(C(=O)Cc2ccccc2)c1 + chlorine, ClCl -> N#Cc1cccc(C(=O)C(Cl)c2ccccc2)c1 + hydrogen chloride, Cl | chlorination of a saturated carbon | -105.2 | -101.9 | 17.9 |
| N#Cc1cccc(C(=O)Cc2ccccc2)c1 + chlorine, ClCl -> N#Cc1cccc(C(=O)Cc2ccccc2)c1Cl + hydrogen chloride, Cl | chlorination of the aromatic ring | -98.9 | -97.0 | 17.0 |
| N#CCCC(=O)N=CC(F)(F)F + chlorine, ClCl -> N#CC(Cl)CC(=O)N=CC(F)(F)F + hydrogen chloride, Cl | chlorination of a saturated carbon | -95.5 | -92.4 | 16.2 |
| N#CCCC(=O)N=CC(F)(F)F + chlorine, ClCl -> N#CCC(Cl)C(=O)N=CC(F)(F)F + hydrogen chloride, Cl | chlorination of a saturated carbon | -103.5 | -100.8 | 17.7 |
| N#CCCC(=O)N=CC(F)(F)F + hydrogen, [H][H] -> N#CCCC(=O)NCC(F)(F)F | hydrogenation of the C=N bond | -174.2 | -138.4 | 24.2 |
| N#CCCC(=O)N=CC(F)(F)F + methane, C -> hydrogen cyanide, C#N + CCCC(=O)N=CC(F)(F)F | exchange of groups with methane | 34.3 | 32.2 | -5.6 |
| CC(=O)OC(N)C(=O)OCO + water, O -> CC(=O)OC(N)C(=O)O + OCO | hydrolysis of the C(=O)-O bond | 12.5 | 11.0 | -1.9 |
| CC(=O)OC(N)C(=O)OCO + methane, C -> CC(=O)OCN + CC(=O)OCO | exchange of groups with methane | 2.3 | -11.6 | 2.0 |
| CC(=O)OC(N)C(=O)OCO + methane, C -> CC(=O)OC(C)N + O=COCO | exchange of groups with methane | 14.7 | 5.7 | -1.0 |
| CC(=O)OC(N)C(=O)OCO -> CC(=O)OC(N)C(=O)OC=O + hydrogen, [H][H] | loss of hydrogen from the alcohol | 65.1 | 26.5 | -4.6 |
| O=C(Cc1ncno1)c1cccnc1 + nitric acid, O[N+](=O)[O-] -> O=C(Cc1ncno1)c1cccnc1[N+](=O)[O-] + water, O | nitration of the aromatic ring with nitric acid | -101.5 | -92.9 | 16.3 |
| O=C(Cc1ncno1)c1cccnc1 + nitric acid, O[N+](=O)[O-] -> O=C(Cc1ncno1)c1ccc([N+](=O)[O-])nc1 + water, O | nitration of the aromatic ring with nitric acid | -111.0 | -104.1 | 18.2 |
| O=C(Cc1ncno1)c1cccnc1 + chlorine, ClCl -> O=C(Cc1ncno1)c1cccnc1Cl + hydrogen chloride, Cl | chlorination of the aromatic ring | -115.7 | -111.0 | 19.5 |
| O=C(Cc1ncno1)c1cccnc1 + methane, C -> CCc1ncno1 + 3-formylpyridine, O=Cc1cccnc1 | exchange of groups with methane | 24.1 | 13.2 | -2.3 |